Enthalpies of homolysis (computed, isolated molecules, 298.15 K, some bonds left out, from a machine-learned potential, ±3 kJ/mol)

CC(=O)Oc1ccc(-c2ccc(C)cc2)cc1

bond	radicals formed	enthalpy of homolysis (kJ/mol)
C-C	CC(=O)Oc1cc[c]cc1 + Cc1cc[c]cc1	498
C-H	CC(=O)Oc1[c]cc(-c2ccc(C)cc2)cc1 + hydrogen atom ([H])	479
C-H	CC(=O)Oc1c[c]c(-c2ccc(C)cc2)cc1 + hydrogen atom ([H])	472
C-H	CC(=O)Oc1ccc(-c2c[c]c(C)cc2)cc1 + hydrogen atom ([H])	470
C-H	CC(=O)Oc1ccc(-c2[c]cc(C)cc2)cc1 + hydrogen atom ([H])	470
C-C	CC(=O)Oc1ccc(-c2cc[c]cc2)cc1 + methyl radical ([CH3])	433
C-O	CC([O])=O + Cc1ccc(-c2cc[c]cc2)cc1	419
C-H	[CH2]C(=O)Oc1ccc(-c2ccc(C)cc2)cc1 + hydrogen atom ([H])	412
C-C	methyl radical ([CH3]) + Cc1ccc(-c2ccc(O[C]=O)cc2)cc1	389
C-H	[CH2]c1ccc(-c2ccc(OC(C)=O)cc2)cc1 + hydrogen atom ([H])	372
C-O	acetyl radical (C[C]=O) + Cc1ccc(-c2ccc([O])cc2)cc1	309

O=S(=O)(Nc1cc(B(O)O)ncc1O)c1cn[nH]n1

bond	radicals formed	enthalpy of homolysis (kJ/mol)
B-O	O=S(=O)(Nc1cc([B]O)ncc1O)c1cn[nH]n1 + hydroxyl radical ([OH])	636
C-H	O=S(=O)(Nc1cc(B(O)O)ncc1O)c1[c]n[nH]n1 + hydrogen atom ([H])	512
O-H	[O]B(O)c1cc(NS(=O)(=O)c2cn[nH]n2)c(O)cn1 + hydrogen atom ([H])	491
C-B	O=S(=O)(Nc1c[c]ncc1O)c1cn[nH]n1 + O[B]O	486
C-H	O=S(=O)(Nc1[c]c(B(O)O)ncc1O)c1cn[nH]n1 + hydrogen atom ([H])	478
N-H	O=S(=O)(Nc1cc(B(O)O)ncc1O)C1=N[N]N=C1 + hydrogen atom ([H])	476
C-O	O=S(=O)(Nc1[c]cnc(B(O)O)c1)c1cn[nH]n1 + hydroxyl radical ([OH])	473
C-N	[NH]S(=O)(=O)c1cn[nH]n1 + OB(O)c1c[c]c(O)cn1	450
C-H	O=S(=O)(Nc1cc(B(O)O)n[c]c1O)c1cn[nH]n1 + hydrogen atom ([H])	447
N-H	O=S(=O)([N]c1cc(B(O)O)ncc1O)c1cn[nH]n1 + hydrogen atom ([H])	420
C-S	O=[S](=O)Nc1cc(B(O)O)ncc1O + [c]1cn[nH]n1	370
O-H	[O]c1cnc(B(O)O)cc1NS(=O)(=O)c1cn[nH]n1 + hydrogen atom ([H])	349
N-S	O=[S](=O)c1cn[nH]n1 + [NH]c1cc(B(O)O)ncc1O	276

O=C1CC1CCO

bond	radicals formed	enthalpy of homolysis (kJ/mol)
O-H	[O]CCC1CC1=O + hydrogen atom ([H])	446
C-H	O=C1CC1[CH]CO + hydrogen atom ([H])	409
C-H	O=C1C[C]1CCO + hydrogen atom ([H])	403
C-O	[CH2]CC1CC1=O + hydroxyl radical ([OH])	401
C-H	O=C1CC1C[CH]O + hydrogen atom ([H])	394
C-C	[CH2]C1CC1=O + [CH2]O	356